Computed reaction energies (gas phase, 298.15 K, ±0.6 kcal/mol)

reaction: heat of reaction (kcal/mol), Gibbs energy of reaction (kcal/mol)
CP(C)C1(C)CC1 + hydrogen ([H][H]) ⇌ CCC(C)P(C)C: -33.0, -25.5
CP(C)C1(C)CC1 + hydrogen ([H][H]) ⇌ CP(C)C(C)(C)C: -34.7, -26.4
C=CCCC(C=C)CC + water (O) ⇌ C=CCCC(CC)C(C)O: -9.2, 2.4
C=CCCC(C=C)CC + 1,3-butadiene (C=CC=C) ⇌ C=CC(CC)CCC1CC=CCC1: -38.6, -23.3
CC(=O)C(C)(C)CS + methanol (CO) ⇌ COC(C)(O)C(C)(C)CS: -8.3, 5.8
CC(=O)C(C)(C)CS + chlorine (ClCl) ⇌ CC(=O)C(C)(C)C(S)Cl + hydrogen chloride (Cl): -26.6, -25.9
N#CN1CCC(O)C1 ⇌ N#CN1CCC(=O)C1 + hydrogen ([H][H]): 15.5, 6.7
N#CN1CCC(O)C1 ⇌ N#CN1C=CCC1 + water (O): 8.2, -3.0
CC(C)C(N)=O + chlorine (ClCl) ⇌ CC(C)(Cl)C(N)=O + hydrogen chloride (Cl): -32.3, -30.9
CC(C)C(N)=O + chlorine (ClCl) ⇌ CC(CCl)C(N)=O + hydrogen chloride (Cl): -28.9, -27.9
C1OOC(C2CC2)O1 + chlorine (ClCl) ⇌ ClC1OOC(C2CC2)O1 + hydrogen chloride (Cl): -33.1, -32.2
C1OOC(C2CC2)O1 + chlorine (ClCl) ⇌ ClC1(C2CC2)OCOO1 + hydrogen chloride (Cl): -32.3, -31.3
NC(CF)C[N+](=O)[O-] + chlorine (ClCl) ⇌ NC(C[N+](=O)[O-])C(F)Cl + hydrogen chloride (Cl): -30.5, -29.5
NC(CF)C[N+](=O)[O-] + methane (C) ⇌ CCF + NCC[N+](=O)[O-]: 4.3, 2.1
NCCNS(=O)(=O)CF + chlorine (ClCl) ⇌ NCC(Cl)NS(=O)(=O)CF + hydrogen chloride (Cl): -31.1, -30.2
NCCNS(=O)(=O)CF + chlorine (ClCl) ⇌ NCCNS(=O)(=O)C(F)Cl + hydrogen chloride (Cl): -25.8, -25.1